**Computed bonds broken and formed (isolated molecules, 298.15 K, bond dissociation enthalpies in kcal/mol, from a machine-learned potential, ±0.7 kcal/mol)**

CP(C)c1c(Cl)cccc1P(C)CCc1ccnnc1Cl + Cl -> CP(C)c1c(Cl)cc(Cl)cc1P(C)CCc1ccnnc1Cl + [H][H]
Broken: C-H in CP(C)c1c(Cl)cccc1P(C)CCc1ccnnc1Cl 112.4, Cl-H in Cl 103.0
Formed: C-Cl in CP(C)c1c(Cl)cc(Cl)cc1P(C)CCc1ccnnc1Cl 94.6, H-H in [H][H] 104.1
ΔH = 215.4 - 198.7 = 16.7 kcal/mol